## Calculated conformers (gas phase, atoms numbered as in the SMILES, hydrogens last, machine-learned potential, ±0.1 kcal/mol)

### CC(C)(C)CC(=O)/N=C/Oc1ccccc1

| conformer | shape | relative energy (kcal/mol) |
| --- | --- | --- |
| 1 | C1-C2-C5-C6 64°; C2-C5-C6-O7 -86°; C5-C6-N8-C9 143°; N8-C9-O10-C11 -5°; C9-O10-C11-C12 111° | 0.00 |
| 2 | C1-C2-C5-C6 -58°; C2-C5-C6-O7 -86°; C5-C6-N8-C9 144°; N8-C9-O10-C11 -5°; C9-O10-C11-C12 -66° | 0.00 |
| 3 | C1-C2-C5-C6 180°; C2-C5-C6-O7 88°; C5-C6-N8-C9 -146°; N8-C9-O10-C11 6°; C9-O10-C11-C12 63° | 0.05 |
| 4 | C1-C2-C5-C6 -55°; C2-C5-C6-O7 -88°; C5-C6-N8-C9 -148°; N8-C9-O10-C11 0°; C9-O10-C11-C12 -87° | 0.59 |
| 5 | C1-C2-C5-C6 -62°; C2-C5-C6-O7 2°; C5-C6-N8-C9 179°; N8-C9-O10-C11 0°; C9-O10-C11-C12 -92° | 0.87 |

### CC(C)(C)CC(=O)/N=C\Oc1ccccc1

| conformer | shape | relative energy (kcal/mol) |
| --- | --- | --- |
| 1 | C1-C2-C5-C6 61°; C2-C5-C6-O7 0°; C5-C6-N8-C9 -95°; N8-C9-O10-C11 -167°; C9-O10-C11-C12 -136° | 0.00 |
| 2 | C1-C2-C5-C6 -63°; C2-C5-C6-O7 -85°; C5-C6-N8-C9 95°; N8-C9-O10-C11 167°; C9-O10-C11-C12 136° | 0.41 |
| 3 | C1-C2-C5-C6 180°; C2-C5-C6-O7 -85°; C5-C6-N8-C9 92°; N8-C9-O10-C11 -172°; C9-O10-C11-C12 -134° | 0.46 |
| 4 | C1-C2-C5-C6 -58°; C2-C5-C6-O7 -79°; C5-C6-N8-C9 97°; N8-C9-O10-C11 -175°; C9-O10-C11-C12 -133° | 0.50 |
| 5 | C1-C2-C5-C6 172°; C2-C5-C6-O7 -96°; C5-C6-N8-C9 86°; N8-C9-O10-C11 -168°; C9-O10-C11-C12 -134° | 0.55 |

### FC(F)(F)CC(=S)Oc1ccccc1

| conformer | shape | relative energy (kcal/mol) |
| --- | --- | --- |
| 1 | F1-C2-C5-C6 61°; C2-C5-C6-S7 -99°; C5-C6-O8-C9 -175°; C6-O8-C9-C10 87° | 0.00 |
| 2 | F1-C2-C5-C6 -177°; C2-C5-C6-S7 -89°; C5-C6-O8-C9 25°; C6-O8-C9-C10 -117° | 5.64 |

### CCSCC(C)=O

| conformer | shape | relative energy (kcal/mol) |
| --- | --- | --- |
| 1 | C1-C2-S3-C4 64°; C2-S3-C4-C5 62°; S3-C4-C5-C6 81° | 0.00 |
| 2 | C1-C2-S3-C4 180°; C2-S3-C4-C5 -67°; S3-C4-C5-C6 -80° | 0.47 |
| 3 | C1-C2-S3-C4 96°; C2-S3-C4-C5 -62°; S3-C4-C5-C6 -76° | 1.03 |

### CS[C@H]1C[C@H](Br)[C@H]2CC[C@@H](C(F)F)[C@H]21

| conformer | shape | relative energy (kcal/mol) |
| --- | --- | --- |
| 1 | C1-S2-C3-C4 77°; C9-C10-C11-F12 174° | 0.00 |
| 2 | C1-S2-C3-C4 152°; C9-C10-C11-F12 -67° | 0.61 |
| 3 | C1-S2-C3-C4 67°; C9-C10-C11-F12 -69° | 2.16 |
| 4 | C1-S2-C3-C4 174°; C9-C10-C11-F12 48° | 2.19 |
| 5 | C1-S2-C3-C4 74°; C9-C10-C11-F12 50° | 3.23 |

### CS[C@H]1C[C@@H](Br)[C@H]2CC[C@H](C(F)F)[C@H]21

| conformer | shape | relative energy (kcal/mol) |
| --- | --- | --- |
| 1 | C1-S2-C3-C4 160°; C9-C10-C11-F12 56° | 0.00 |
| 2 | C1-S2-C3-C4 68°; C9-C10-C11-F12 59° | 0.07 |
| 3 | C1-S2-C3-C4 150°; C9-C10-C11-F12 -63° | 0.95 |
| 4 | C1-S2-C3-C4 166°; C9-C10-C11-F12 -180° | 1.28 |
| 5 | C1-S2-C3-C4 71°; C9-C10-C11-F12 63° | 1.50 |